# Computed geometry (gas phase, Å, at the energy minimum)

37
C15H21N
C -0.505 1.081 2.164
N -0.024 -0.585 -3.217
H 2.537 0.914 -0.444
C -1.663 1.055 -2.286
C 0.527 -0.009 2.109
H 0.361 0.082 -3.876
H 3.006 -2.991 1.943
H 0.438 -1.342 -1.340
C 0.738 -0.504 -1.973
H -2.298 -0.096 2.063
H 1.406 1.942 0.399
C 0.559 0.818 -1.224
C -1.594 0.104 0.053
H -2.472 1.526 1.412
H -1.935 -0.273 -3.974
H 0.866 1.606 -1.924
C -0.932 1.082 -0.937
H -1.869 -1.088 -2.423
C 0.527 -0.997 3.095
H -2.575 -0.181 -0.335
H -0.177 -0.917 3.914
C -1.435 -0.272 -3.005
H 1.793 -0.655 -2.208
H -2.732 1.222 -2.133
C 1.442 -0.100 1.049
H 3.042 -1.245 0.205
H -0.120 1.993 1.710
C 1.406 -2.071 3.045
H -1.023 -0.822 0.123
C 1.525 0.947 -0.035
H -0.730 1.319 3.204
C 2.326 -1.181 1.015
C 2.311 -2.165 1.995
H -1.294 1.868 -2.919
C -1.800 0.665 1.457
H 1.389 -2.823 3.822
H -1.021 2.093 -0.525

Structure: c1ccc2c(c1)CCC[C@@H]1CCNC[C@@H]1C2

23
C8H12O2S
H 2.449 -1.486 -0.592
H -1.355 1.859 -1.499
H -2.172 0.951 2.284
H 0.143 -2.054 -1.109
H 0.115 0.208 2.603
C 0.432 -1.003 -1.157
H 0.706 1.225 1.298
H 1.035 -1.805 1.462
C -0.492 1.201 -1.497
O -0.259 0.831 -2.853
C 0.333 0.225 1.533
S 0.701 -0.553 -2.900
H 2.092 0.224 -0.566
H -1.661 -0.524 -1.215
C 1.685 -0.758 -0.316
C -0.756 -0.110 -0.766
O -2.775 1.504 0.452
C 1.392 -0.810 1.179
H 0.378 1.728 -1.091
C -0.951 -0.055 0.748
H 2.307 -0.626 1.743
H -1.293 -1.048 1.072
C -2.052 0.877 1.186

Structure: O=C[C@@H]1CCC[C@@H]2SOC[C@H]12

24
C10H9BFNO2
O -2.718 1.054 2.787
H -1.124 1.132 -1.578
C 0.441 -0.293 -1.186
H 2.523 -0.429 0.928
C -0.453 0.400 -2.007
H 2.011 -1.757 -1.153
O -1.265 1.034 4.630
H -0.360 0.883 4.902
C -0.361 0.457 2.293
C 1.505 -0.177 1.168
C 1.322 -1.413 -3.149
H -1.160 0.724 -4.024
N -0.641 0.311 0.954
C 1.326 -1.200 -1.777
H 1.542 0.188 3.360
C 0.465 -0.076 0.258
C 0.986 0.159 2.437
H -3.345 1.299 3.470
H -1.566 0.404 0.573
C -0.477 0.190 -3.381
C 0.415 -0.714 -3.925
B -1.462 0.861 3.290
H 1.996 -2.116 -3.615
F 0.402 -0.921 -5.253

Structure: OB(O)c1ccc(-c2ccc(F)cc2)[nH]1

37
C13H19NOS3
H 4.123 -2.920 -0.960
C -1.689 1.572 -0.129
H 2.696 1.174 1.041
C 2.558 -1.636 -0.146
C 2.052 1.665 0.314
C -1.778 -0.747 -0.804
H -2.539 3.777 1.333
C 3.574 -2.017 -1.213
S -0.151 -2.796 -1.815
C 1.099 -1.511 -2.102
H -1.736 3.957 2.908
H -2.470 -2.541 -1.768
O -1.835 2.061 2.257
H -1.540 0.896 -2.161
H 1.021 1.660 0.665
H 2.388 2.691 0.188
H -1.869 -1.418 3.132
C -1.958 -0.159 1.546
S 2.604 -2.326 -2.723
H -1.859 0.212 3.529
S 2.161 0.871 -1.300
H 0.644 -0.593 -0.197
C -1.711 3.437 1.957
H -1.586 2.611 -0.402
N -2.167 -0.492 2.879
H 2.060 -2.532 0.231
H -2.003 -2.159 0.802
C -1.826 1.200 1.196
H -1.759 -1.352 -2.856
H -0.767 3.647 1.451
H 4.271 -1.203 -1.398
H 0.716 -0.828 -2.860
C -1.666 0.595 -1.130
H 3.031 -1.126 0.692
C 1.514 -0.763 -0.830
C -1.676 -1.800 -1.866
C -1.927 -1.110 0.538

Structure: COc1ccc(CS[C@@H]2SCC[C@H]2SC)cc1N

23
C8H12O3
C 1.147 -2.241 -2.255
O 0.802 -1.573 0.369
H -1.245 3.092 -1.670
H 0.347 -0.850 2.418
H -0.776 1.584 3.920
C 0.482 -0.925 -1.899
C -1.069 2.626 -0.707
C -0.377 0.917 1.366
H -2.015 2.506 -0.177
O 0.407 -3.358 -1.805
C -0.085 0.129 2.548
H -0.532 -0.884 -2.301
H -0.398 3.249 -0.114
H 1.213 -2.331 -3.337
C -0.172 0.572 0.075
H -0.811 1.888 1.566
C 0.409 -0.718 -0.405
H 2.163 -2.261 -1.852
H 1.016 -0.082 -2.343
O -0.482 1.370 -0.986
H 0.450 -3.330 -0.844
C -0.344 0.602 3.776
H -0.129 0.018 4.658

Structure: C=C/C=C(/OC)C(=O)CCO